Tautomers (computed, gas phase, 298.15 K, ±3 kJ/mol):

tautomer A,tautomer B,ΔH (A to B) (kJ/mol),ΔG (A to B) (kJ/mol)
C=C(O)OCNc1cccc(CO)c1,CC(=O)OCNc1cccc(CO)c1,-116.9,-118.2
C=C(O)OCNc1cccc(Cl)c1,CC(=O)OCNc1cccc(Cl)c1,-116.1,-118.4
C=C(O)OCNc1cccc(F)c1,CC(=O)OCNc1cccc(F)c1,-115.0,-117.4
C=C(O)OCNc1cccc(OC(=C)O)c1,CC(=O)OCNc1cccc(OC(C)=O)c1,-222.3,-225.7
C=C(O)Oc1cccc(NCOC(C)=O)c1,CC(=O)OCNc1cccc(OC(C)=O)c1,-109.8,-114.6
C=C(O)OCNc1cccc(OC(C)=O)c1,CC(=O)OCNc1cccc(OC(C)=O)c1,-105.9,-110.9
C=C(O)Oc1cccc(NCBr)c1,CC(=O)Oc1cccc(NCBr)c1,-106.1,-107.7
C=C(O)Oc1cccc(NCC#N)c1,CC(=O)Oc1cccc(NCC#N)c1,-103.4,-105.3
CC(=O)Oc1cccc(N=CC(O)O)c1,CC(=O)Oc1cccc(NCC(=O)O)c1,-92.8,-92.6
C=C(O)Oc1cccc(NCC(=O)O)c1,CC(=O)Oc1cccc(NCC(=O)O)c1,-101.6,-103.7
C=C(O)Oc1cccc(NC=C(O)O)c1,CC(=O)Oc1cccc(NCC(=O)O)c1,-196.1,-198.7
C=C(O)Oc1cccc(N=CC(O)O)c1,CC(=O)Oc1cccc(NCC(=O)O)c1,-196.9,-198.7
C=C(O)Oc1cccc(NCC(C)(C)C)c1,CC(=O)Oc1cccc(NCC(C)(C)C)c1,-100.9,-102.1